Deprotonation enthalpies (computed, isolated molecules, 298.15 K, machine-learned potential, ±0.5 kcal/mol):

NC(CCF)C(F)(F)F

ion formed: atom, deprotonation enthalpy (kcal/mol)
[NH-]C(CCF)C(F)(F)F: N, 375.6

NC(CCO)CC1CC1

NC(CC[O-])CC1CC1: O, 371.2
[NH-]C(CCO)CC1CC1: N, 379.7